Computed tautomeric equilibria (gas phase, 298.15 K, machine-learned potential, ±0.02 eV):

| tautomer A | tautomer B | ΔH (A to B) (eV) | ΔG (A to B) (eV) | B at equilibrium (%) |
| --- | --- | --- | --- | --- |
| C=C(O)CCCC(Br)B(O)O | CC(=O)CCCC(Br)B(O)O | -0.495 | -0.497 | >99 |
| CC(O)=CCCC(Br)B(O)O | CC(=O)CCCC(Br)B(O)O | -0.383 | -0.390 | >99 |